Tautomeric equilibria (computed, gas phase, 298.15 K, ±0.013 to 0.03 eV)

tautomer A: tautomer B | ΔH (A to B) (eV) | ΔG (A to B) (eV) | B at equilibrium (%)
- O=NCCCCl: ON=CCCCl | -0.665 | -0.663 | >99
- CS(=O)(=O)c1cccc2c1N=C(O)C2: CS(=O)(=O)c1cccc2cc(O)[nH]c12 | -0.135 | -0.138 | >99
- CS(=O)(=O)c1cccc2c1NC(=O)C2: CS(=O)(=O)c1cccc2cc(O)[nH]c12 | 0.476 | 0.476 | <1